Effects of one substituent (computed, isolated molecules, 298.15 K, ±0.5 kcal/mol)

Bond dissociation enthalpy

| substituent | molecule | product | bond dissociation enthalpy (kcal/mol) |
| --- | --- | --- | --- |
| amino | Nc1ccnc(CO)c1 | Nc1c[c]nc(CO)c1 + [H] | 108.4 |
| aminomethyl | NCc1ccnc(CO)c1 | NCc1c[c]nc(CO)c1 + [H] | 108.4 |
| H | 2-hydroxymethylpyridine (OCc1ccccn1) | OCc1ccc[c]n1 + [H] | 108.4 |
| hydroxymethyl | OCc1ccnc(CO)c1 | OCc1c[c]nc(CO)c1 + [H] | 108.4 |
| phenyl | OCc1cc(-c2ccccc2)ccn1 | OCc1cc(-c2ccccc2)c[c]n1 + [H] | 108.5 |
| acetoxy | CC(=O)Oc1ccnc(CO)c1 | CC(=O)Oc1c[c]nc(CO)c1 + [H] | 108.8 |
| methoxycarbonyl | COC(=O)c1ccnc(CO)c1 | COC(=O)c1c[c]nc(CO)c1 + [H] | 108.9 |
| cyano | N#Cc1ccnc(CO)c1 | N#Cc1c[c]nc(CO)c1 + [H] | 109.0 |

| substituent | molecule | product | bond dissociation enthalpy (kcal/mol) |
| --- | --- | --- | --- |
| tert-butyl | CC(C)(C)c1ccc(C(=O)OO)cc1 | CC(C)(C)c1c[c]c(C(=O)OO)cc1 + [H] | 113.6 |
| benzyl | O=C(OO)c1ccc(Cc2ccccc2)cc1 | O=C(OO)c1[c]cc(Cc2ccccc2)cc1 + [H] | 113.8 |
| phenyl | O=C(OO)c1ccc(-c2ccccc2)cc1 | O=C(OO)c1[c]cc(-c2ccccc2)cc1 + [H] | 113.9 |
| H | peroxycarboxybenzene (O=C(OO)c1ccccc1) | O=C(OO)c1[c]cccc1 + [H] | 113.9 |
| hydroxy | O=C(OO)c1ccc(O)cc1 | O=C(OO)c1[c]cc(O)cc1 + [H] | 114.0 |
| mercapto | O=C(OO)c1ccc(S)cc1 | O=C(OO)c1[c]cc(S)cc1 + [H] | 114.1 |
| ethynyl | C#Cc1ccc(C(=O)OO)cc1 | C#Cc1c[c]c(C(=O)OO)cc1 + [H] | 114.2 |
| methyl | Cc1ccc(C(=O)OO)cc1 | Cc1c[c]c(C(=O)OO)cc1 + [H] | 114.8 |

Proton affinity

| substituent | molecule | product | proton affinity (kcal/mol) |
| --- | --- | --- | --- |
| methyl | CCC(=O)N(C)CCl | CCC(=[OH+])N(C)CCl | 211.5 |
| ethyl | CCCC(=O)N(C)CCl | CCCC(=[OH+])N(C)CCl | 212.6 |
| formyl | CN(CCl)C(=O)CC=O | CN(CCl)C(=[OH+])CC=O | 213.7 |
| acetoxy | CC(=O)OCC(=O)N(C)CCl | CC(=O)OCC(=[OH+])N(C)CCl | 214.6 |
| methoxy | COCC(=O)N(C)CCl | COCC(=[OH+])N(C)CCl | 215.4 |
| phenyl | CN(CCl)C(=O)Cc1ccccc1 | CN(CCl)C(=[OH+])Cc1ccccc1 | 216.3 |
| acetyl | CC(=O)CC(=O)N(C)CCl | CC(=O)CC(=[OH+])N(C)CCl | 217.1 |
| amino | CN(CCl)C(=O)CN | CN(CCl)C(=[OH+])CN | 219.9 |